Computed acidities of CCc1cccc(C(=O)NCS(C)(=O)=O)c1 (isolated molecules, 298.15 K, ±3 kJ/mol)

| ion formed | atom | deprotonation enthalpy (kJ/mol) |
| --- | --- | --- |
| CCc1cccc(C(=O)[N-]CS(C)(=O)=O)c1 | N | 1410.7 |
| [CH2-]S(=O)(=O)CNC(=O)c1cccc(CC)c1 | C | 1500.5 |
| CCc1cccc(C(=O)N[CH-]S(C)(=O)=O)c1 | C | 1503.3 |